Distorted molecules, computed positions (Å), displacements from the relaxed shape (Å), forces (eV/Å, ±0.009) and work on the way back, half of force times distance (eV). Atoms in the order of the SMILES, hydrogens last

**O=C1[C@H](Oc2ccccc2)CC[C@H]1[SiH3]**

O1: at (-2.162, 0.477, -0.164); moved by (-0.052, 0.007, 0.031); force (-21.566, 8.002, -24.876); work (-0.203)
C2: at (-1.533, 0.277, 0.577); moved by (-0.233, 0.193, -0.037); force (23.160, -9.981, 23.983); work (4.105)
C3: at (0.165, 0.712, 0.792); moved by (0.024, 0.102, 0.035); force (-3.373, 0.751, -2.609); work (0.048)
O4: at (0.903, -0.149, 0.018); moved by (-0.101, 0.059, 0.045); force (1.235, -0.565, -1.838); work (0.120)
C5: at (1.141, 0.184, -1.319); moved by (-0.040, 0.079, 0.031); force (1.969, -3.861, -0.587); work (0.201)
C6: at (0.262, 0.905, -2.093); moved by (-0.109, -0.074, -0.027); force (1.825, -1.005, 3.253); work (0.106)
C7: at (0.686, 1.154, -3.335); moved by (0.021, -0.070, 0.073); force (0.058, 3.201, -6.819); work (0.360)
C8: at (1.832, 0.600, -4.042); moved by (0.093, -0.005, -0.011); force (-5.655, 0.908, 5.451); work (0.295)
C9: at (2.370, -0.368, -3.262); moved by (-0.163, -0.090, 0.040); force (7.443, -0.774, -8.874); work (0.749)
C10: at (2.315, -0.622, -2.061); moved by (0.055, -0.093, -0.094); force (-6.681, 2.568, 11.513); work (0.844)
C11: at (0.302, 0.349, 2.148); moved by (-0.158, 0.045, -0.057); force (9.830, 11.453, 0.702); work (0.539)
C12: at (-0.061, -0.824, 2.380); moved by (0.139, 0.237, -0.070); force (-7.560, -18.242, 4.270); work (2.837)
C13: at (-1.636, -1.052, 1.625); moved by (-0.108, -0.079, -0.049); force (4.934, 3.524, -0.734); work (0.388)
Si14: at (-2.873, -0.573, 2.675); moved by (0.103, -0.099, -0.099); force (-5.098, 1.302, 4.548); work (0.552)
H15: at (0.264, 1.697, 0.419); moved by (0.030, 0.039, -0.054); force (0.374, 1.342, 0.332); work (-0.023)
H16: at (-0.482, 1.350, -1.508); moved by (0.014, -0.082, 0.105); force (-1.507, 0.925, -0.367); work (0.068)
H17: at (0.067, 1.951, -3.968); moved by (0.034, 0.050, -0.003); force (1.228, -1.770, 1.396); work (0.025)
H18: at (1.930, 0.805, -5.009); moved by (-0.023, 0.004, 0.062); force (0.920, 0.621, -3.580); work (0.120)
H19: at (3.391, -0.784, -3.581); moved by (0.020, -0.015, 0.192); force (-1.463, 0.100, -0.771); work (0.089)
H20: at (2.935, -1.079, -1.368); moved by (0.065, 0.124, 0.016); force (1.206, -1.293, 0.449); work (0.037)
H21: at (-0.018, 1.097, 2.850); moved by (-0.011, 0.032, 0.015); force (-0.490, 0.487, 0.046); work (-0.011)
H22: at (1.604, 0.329, 2.352); moved by (0.073, 0.021, -0.038); force (-3.069, 0.462, -0.312); work (0.101)
H23: at (0.491, -1.847, 1.929); moved by (0.064, 0.005, -0.112); force (-0.965, 3.216, 1.197); work (0.090)
H24: at (-0.363, -1.159, 3.587); moved by (-0.028, 0.103, 0.074); force (1.412, 1.122, -3.221); work (0.081)
H25: at (-1.773, -2.020, 1.284); moved by (0.042, -0.115, 0.100); force (-0.068, -1.559, -1.355); work (-0.020)
H26: at (-4.361, -0.352, 2.022); moved by (-0.149, -0.033, 0.030); force (1.909, -0.336, 0.590); work (0.128)
H27: at (-2.999, -1.667, 3.754); moved by (0.152, -0.150, -0.050); force (-0.160, 0.659, -0.563); work (0.048)
H28: at (-2.680, 0.761, 3.558); moved by (-0.037, -0.039, 0.113); force (0.154, -1.264, -1.223); work (0.047)

Sum of the work: 11.723 eV. Energy above the relaxed shape: 11.365 eV

**C#CCc1cccc(P(C)(C)=O)c1**

C1: at (2.051, 2.543, -4.163); moved by (-0.037, -0.002, -0.003); force (0.117, -0.105, 0.063); work (0.002)
C2: at (2.128, 2.053, -3.055); moved by (-0.005, -0.017, -0.002); force (-0.241, 0.566, -1.281); work (0.003)
C3: at (2.194, 1.524, -1.717); moved by (0.007, 0.030, -0.004); force (-0.527, -1.942, -0.007); work (0.031)
C4: at (0.928, 0.814, -1.213); moved by (0.025, -0.023, 0.036); force (-1.727, 1.018, -2.400); work (0.076)
C5: at (-0.252, 0.746, -2.043); moved by (-0.025, -0.001, 0.007); force (2.230, 0.585, -0.324); work (0.029)
C6: at (-1.385, 0.124, -1.589); moved by (-0.002, -0.006, -0.015); force (-0.589, -0.019, 0.138); work (0.000)
C7: at (-1.421, -0.361, -0.299); moved by (-0.005, 0.040, -0.005); force (0.051, -1.121, 1.537); work (0.026)
C8: at (-0.267, -0.340, 0.526); moved by (0.017, -0.024, 0.004); force (-1.603, 0.413, -0.441); work (0.019)
P9: at (-0.225, -0.959, 2.220); moved by (0.000, 0.017, 0.020); force (-1.840, -0.546, -1.446); work (0.019)
C10: at (-1.628, -0.231, 3.067); moved by (0.002, 0.004, 0.020); force (-0.417, -0.578, -0.450); work (0.006)
C11: at (-0.657, -2.682, 2.044); moved by (-0.006, 0.035, 0.008); force (-0.627, -1.275, -0.251); work (0.021)
O12: at (1.066, -0.763, 2.824); moved by (-0.008, -0.030, -0.034); force (2.060, 0.486, 1.208); work (0.036)
C13: at (0.858, 0.292, 0.046); moved by (-0.008, -0.009, 0.006); force (0.937, -0.246, 0.427); work (0.001)
H14: at (2.031, 2.960, -5.159); moved by (-0.027, -0.008, -0.026); force (-0.017, -0.261, 0.645); work (0.007)
H15: at (2.980, 0.761, -1.670); moved by (-0.014, 0.002, 0.009); force (0.136, 0.291, 0.004); work (0.001)
H16: at (2.448, 2.305, -1.060); moved by (-0.012, 0.027, -0.056); force (0.377, 0.928, 0.981); work (0.017)
H17: at (-0.203, 1.175, -3.063); moved by (0.002, 0.012, -0.014); force (-0.054, -0.342, 0.790); work (0.008)
H18: at (-2.261, 0.029, -2.213); moved by (-0.005, -0.038, -0.005); force (-0.014, 0.115, -0.065); work (0.002)
H19: at (-2.333, -0.840, 0.106); moved by (-0.014, 0.038, 0.042); force (0.510, 0.335, -0.441); work (0.006)
H20: at (-2.557, -0.423, 2.489); moved by (0.006, 0.000, -0.027); force (0.519, 0.052, 0.529); work (0.006)
H21: at (-1.468, 0.828, 3.125); moved by (-0.001, -0.011, 0.007); force (0.024, 0.551, 0.204); work (0.002)
H22: at (-1.663, -0.683, 4.062); moved by (0.032, -0.032, 0.010); force (-0.203, 0.182, -0.128); work (0.007)
H23: at (0.134, -3.188, 1.473); moved by (-0.005, 0.026, -0.003); force (-0.102, 0.227, 0.231); work (-0.003)
H24: at (-0.724, -3.167, 3.033); moved by (-0.011, -0.006, 0.004); force (0.056, 0.276, -0.373); work (0.002)
H25: at (-1.608, -2.887, 1.494); moved by (-0.009, -0.035, -0.023); force (0.619, 0.415, 0.459); work (0.015)
H26: at (1.729, 0.336, 0.670); moved by (-0.001, -0.022, -0.020); force (0.325, -0.001, 0.394); work (0.004)

Sum of the work: 0.346 eV. Energy above the relaxed shape: 0.344 eV